## Electron affinities of radicals, calculated (isolated molecules, 298.15 K, from a machine-learned potential, ±2 kJ/mol)

| radical | anion | electron affinity (kJ/mol) |
| --- | --- | --- |
| [CH2]C(=O)CCCCCCN | [CH2-]C(=O)CCCCCCN | 203.5 |
| CC(=O)[CH]CCCCCN | CC(=O)[CH-]CCCCCN | 178.9 |
| CC(=O)CCCCCC[NH] | CC(=O)CCCCCC[NH-] | 118.6 |
| CN(C)CCc1cccc([O])c1 | CN(C)CCc1cccc([O-])c1 | 221.0 |
| ClCC1CC[N]1 | ClCC1CC[N-]1 | 107.3 |